# Conformers of O=S(=O)(CCl)NCC1CC1 (computed, isolated molecules, atoms numbered as in the SMILES, hydrogens last, machine-learned potential, ±0.4 kJ/mol)

conformer: shape | ΔE (kJ/mol)
1: O1-S2-C4-Cl5 -61°; O1-S2-N6-C7 177°; S2-N6-C7-C8 176°; N6-C7-C8-C9 150° | 0.00
2: O1-S2-C4-Cl5 -169°; O1-S2-N6-C7 49°; S2-N6-C7-C8 -166°; N6-C7-C8-C9 148° | 3.72
3: O1-S2-C4-Cl5 -59°; O1-S2-N6-C7 25°; S2-N6-C7-C8 -134°; N6-C7-C8-C9 -151° | 4.24
4: O1-S2-C4-Cl5 -57°; O1-S2-N6-C7 9°; S2-N6-C7-C8 169°; N6-C7-C8-C9 -149° | 6.23
5: O1-S2-C4-Cl5 72°; O1-S2-N6-C7 -148°; S2-N6-C7-C8 -84°; N6-C7-C8-C9 159° | 7.90